# Enthalpies of homolysis, calculated (gas phase, 298.15 K, machine-learned potential, ±2 kJ/mol)

## CSCCCS(C)(=O)=O

bond	radicals formed	enthalpy of homolysis (kJ/mol)
C-S	[CH3] + CS(=O)(=O)CCC[S]	308.6
C-S	C[S] + [CH2]CCS(C)(=O)=O	309.0
C-C	[CH2]SC + [CH2]CS(C)(=O)=O	341.5
C-C	[CH2]CSC + [CH2]S(C)(=O)=O	387.1
C-S	[CH2]CCSC + C[S](=O)=O	305.4
C-S	CSCCC[S](=O)=O + [CH3]	296.4
C-H	[CH2]SCCCS(C)(=O)=O + [H]	393.6
C-H	CS[CH]CCS(C)(=O)=O + [H]	389.7
C-H	CSC[CH]CS(C)(=O)=O + [H]	408.3
C-H	CSCC[CH]S(C)(=O)=O + [H]	420.9
C-H	[CH2]S(=O)(=O)CCCSC + [H]	438.1

## NC(C(=O)OCF)[N+](=O)[O-]

bond	radicals formed	enthalpy of homolysis (kJ/mol)
C-N	[NH2] + O=C([CH][N+](=O)[O-])OCF	375.2
C-C	N[CH][N+](=O)[O-] + O=[C]OCF	302.3
C-O	NC([C]=O)[N+](=O)[O-] + [O]CF	397.0
C-O	NC(C([O])=O)[N+](=O)[O-] + [CH2]F	403.0
C-F	[CH2]OC(=O)C(N)[N+](=O)[O-] + [F]	477.0
N-H	[NH]C(C(=O)OCF)[N+](=O)[O-] + [H]	440.9
C-H	N[C](C(=O)OCF)[N+](=O)[O-] + [H]	337.7
C-H	NC(C(=O)O[CH]F)[N+](=O)[O-] + [H]	427.4
C-N	N[CH]C(=O)OCF + O=[N+][O-]	161.7